Isomers (calculated, isolated molecules, 298.15 K):

C15H13Cl (±1.1 kJ/mol)

{"isomer": "C#CC/C=C/C=C\\C=C/c1ccc(Cl)cc1", "delta_h_relative_to_the_lowest_isomer_listed_kj_per_mol": 16}
{"isomer": "C#CC/C=C/C=C/C=C\\c1ccc(Cl)cc1", "delta_h_relative_to_the_lowest_isomer_listed_kj_per_mol": 10}
{"isomer": "C#CC/C=C/C=C\\C=C\\c1ccc(Cl)cc1", "delta_h_relative_to_the_lowest_isomer_listed_kj_per_mol": 5}
{"isomer": "C#CC/C=C/C=C/C=C/c1ccc(Cl)cc1", "delta_h_relative_to_the_lowest_isomer_listed_kj_per_mol": 0}

C9H15NO3 (±1 kJ/mol)

{"isomer": "CO[C@H]1CCC(=O)[C@H](NC(C)=O)C1", "delta_h_relative_to_the_lowest_isomer_listed_kj_per_mol": 0}
{"isomer": "CO[C@H]1CCC(=O)[C@@H](NC(C)=O)C1", "delta_h_relative_to_the_lowest_isomer_listed_kj_per_mol": 8}

C12H14O (±1 kJ/mol)

{"isomer": "Cc1ccc([C@H]2CC[C@@H]2C=O)cc1", "delta_h_relative_to_the_lowest_isomer_listed_kj_per_mol": 0}
{"isomer": "Cc1ccc([C@H]2CC[C@H]2C=O)cc1", "delta_h_relative_to_the_lowest_isomer_listed_kj_per_mol": 3}

C11H8ClN (±2 kJ/mol)

{"isomer": "N#Cc1ccc(C=C=CCCl)cc1", "delta_h_relative_to_the_lowest_isomer_listed_kj_per_mol": 162}
{"isomer": "Clc1ccc(-c2cccnc2)cc1 (3-(4-chlorophenyl)pyridine)", "delta_h_relative_to_the_lowest_isomer_listed_kj_per_mol": 0}
{"isomer": "C=Cc1ccc2ccc(Cl)nc2c1", "delta_h_relative_to_the_lowest_isomer_listed_kj_per_mol": 17}
{"isomer": "C=Cc1ccc2ccc(Cl)cc2n1", "delta_h_relative_to_the_lowest_isomer_listed_kj_per_mol": 21}
{"isomer": "C#CC[C@H](Cl)c1ccc(C#N)cc1", "delta_h_relative_to_the_lowest_isomer_listed_kj_per_mol": 179}
{"isomer": "Clc1cncc(-c2ccccc2)c1", "delta_h_relative_to_the_lowest_isomer_listed_kj_per_mol": 3}

C13H19F4NO3Si (±1.3 kJ/mol)

{"isomer": "C[C@H](n1c(O)cc2c1O[C@@H](F)[C@H]2CO)[Si](C)(C)CC(F)(F)F", "delta_h_relative_to_the_lowest_isomer_listed_kj_per_mol": 9}
{"isomer": "C[C@H](n1c(O)cc2c1O[C@H](F)[C@@H]2CO)[Si](C)(C)CC(F)(F)F", "delta_h_relative_to_the_lowest_isomer_listed_kj_per_mol": 7}
{"isomer": "C[C@H](n1c(O)cc2c1O[C@@H](F)[C@@H]2CO)[Si](C)(C)CC(F)(F)F", "delta_h_relative_to_the_lowest_isomer_listed_kj_per_mol": 0}
{"isomer": "C[C@H](n1c(O)cc2c1O[C@H](F)[C@H]2CO)[Si](C)(C)CC(F)(F)F", "delta_h_relative_to_the_lowest_isomer_listed_kj_per_mol": 2}

C6H13FO2 (±0.8 kJ/mol)

{"isomer": "CCC[C@H](O)[C@H](O)CF", "delta_h_relative_to_the_lowest_isomer_listed_kj_per_mol": 5}
{"isomer": "CCC[C@H](O)[C@@H](O)CF", "delta_h_relative_to_the_lowest_isomer_listed_kj_per_mol": 0}

C10H18O2 (±0.9 kJ/mol)

{"isomer": "COC(=O)[C@H]1CCC[C@@H]1C(C)C", "delta_h_relative_to_the_lowest_isomer_listed_kj_per_mol": 0}
{"isomer": "COC(=O)[C@H]1CCC[C@H]1C(C)C", "delta_h_relative_to_the_lowest_isomer_listed_kj_per_mol": 5}

C15H15NO2S2 (±1.3 kJ/mol)

{"isomer": "O=Cc1ccc(OC[C@H]2C[C@H]3CSC[C@@H]23)c2sncc12", "delta_h_relative_to_the_lowest_isomer_listed_kj_per_mol": 2}
{"isomer": "O=Cc1ccc(OC[C@H]2C[C@@H]3CSC[C@H]23)c2sncc12", "delta_h_relative_to_the_lowest_isomer_listed_kj_per_mol": 0}
{"isomer": "O=Cc1ccc(OC[C@H]2C[C@@H]3CSC[C@@H]23)c2sncc12", "delta_h_relative_to_the_lowest_isomer_listed_kj_per_mol": 72}